Molecules relaxed and distorted, calculated positions (bohr). Atoms in the order of the SMILES, hydrogens last

N[C@@H](C(=O)O)c1ccc(F)cc1

0.0809 hartree higher:
atom  x (bohr)  y (bohr)  z (bohr)
N1    4.316     -1.063    1.692
C2    2.320     -1.820    0.552
C3    0.820     -3.506    2.398
O4    0.769     -3.330    4.658
O5    -0.671    -5.410    1.081
C6    0.334     0.105     -0.478
C7    -0.629    1.907     1.108
C8    -2.200    3.697     0.342
C9    -2.972    3.881     -2.060
F10   -4.450    5.439     -2.921
C11   -2.025    1.973     -3.715
C12   -0.514    0.160     -3.072
H13   5.045     0.523     0.854
H14   4.160     -0.618    3.469
H15   2.678     -3.073    -1.110
H16   -1.618    -6.337    2.344
H17   -0.165    1.822     3.274
H18   -2.937    5.199     1.425
H19   -2.589    2.180     -5.857
H20   0.295     -1.269    -4.238

Relaxed:
atom  x (bohr)  y (bohr)  z (bohr)
N1    4.425     -1.014    1.717
C2    2.161     -1.956    0.481
C3    0.772     -3.622    2.347
O4    0.825     -3.354    4.603
O5    -0.611    -5.401    1.184
C6    0.330     0.051     -0.451
C7    -0.618    1.864     1.212
C8    -2.259    3.729     0.371
C9    -2.934    3.750     -2.157
F10   -4.510    5.557     -2.985
C11   -2.041    1.981     -3.854
C12   -0.400    0.124     -2.976
H13   5.021     0.589     0.870
H14   4.035     -0.617    3.547
H15   2.687     -3.131    -1.129
H16   -1.509    -6.303    2.490
H17   -0.076    1.814     3.184
H18   -3.012    5.146     1.630
H19   -2.613    2.072     -5.812
H20   0.321     -1.281    -4.274

C=C(C)[C@@H]1CC[C@H]1C(C)=O

0.1311 hartree higher:
atom  x (bohr)  y (bohr)  z (bohr)
C1    -3.829    4.116     0.917
C2    -2.517    2.001     1.506
C3    -3.731    -0.132    2.841
C4    0.312     1.786     0.885
C5    1.998     3.374     -0.834
C6    2.806     1.060     -1.932
C7    0.719     -0.786    -0.948
C8    1.516     -3.468    0.135
C9    2.457     -5.182    -1.511
O10   1.972     -3.534    2.401
H11   -2.768    5.663     -0.404
H12   -5.788    4.343     1.119
H13   -3.691    -1.748    1.585
H14   -2.950    -0.690    4.515
H15   -5.616    0.382     3.301
H16   1.402     1.096     2.587
H17   0.615     4.042     -2.204
H18   2.758     4.954     0.017
H19   3.382     0.986     -4.092
H20   4.845     0.524     -1.242
H21   -0.336    -1.066    -2.479
H22   2.819     -6.935    -0.545
H23   0.614     -5.456    -2.805
H24   3.657     -4.657    -2.984

Relaxed:
atom  x (bohr)  y (bohr)  z (bohr)
C1    -3.671    4.133     0.890
C2    -2.500    1.975     1.470
C3    -3.820    -0.155    2.798
C4    0.214     1.502     0.852
C5    1.705     3.271     -0.917
C6    3.051     0.929     -2.014
C7    0.858     -0.710    -0.943
C8    1.604     -3.216    0.170
C9    2.232     -5.273    -1.698
O10   1.762     -3.542    2.433
H11   -2.700    5.658     -0.059
H12   -5.634    4.426     1.377
H13   -3.837    -1.851    1.620
H14   -2.824    -0.658    4.531
H15   -5.763    0.338     3.253
H16   1.266     1.182     2.603
H17   0.469     4.125     -2.324
H18   2.870     4.729     -0.058
H19   3.380     0.862     -4.040
H20   4.808     0.528     -1.018
H21   -0.602    -0.968    -2.381
H22   2.900     -6.943    -0.713
H23   0.557     -5.736    -2.807
H24   3.670     -4.608    -3.017

CS(=O)(=O)c1cccc(/C=C\Br)c1

0.3345 hartree higher:
atom  x (bohr)  y (bohr)  z (bohr)
C1    1.145     -4.704    3.156
S2    3.046     -3.370    0.951
O3    3.593     -4.212    -1.446
O4    5.347     -2.982    2.181
C5    1.947     -0.395    0.238
C6    3.077     1.573     1.717
C7    1.614     4.124     1.326
C8    -0.491    4.342     0.052
C9    -1.162    2.238     -1.262
C10   -3.893    2.769     -3.145
C11   -5.638    1.210     -3.395
Br12  -6.441    -2.007    -2.140
C13   -0.197    0.157     -1.104
H14   1.393     -3.949    4.500
H15   1.918     -6.508    3.376
H16   -0.503    -4.766    2.270
H17   4.229     1.447     2.961
H18   2.264     6.008     1.996
H19   -1.108    6.516     -0.687
H20   -3.928    4.610     -4.233
H21   -6.957    1.834     -4.390
H22   -0.714    -1.719    -2.344

Relaxed:
atom  x (bohr)  y (bohr)  z (bohr)
C1    1.300     -4.838    2.976
S2    3.308     -3.336    0.770
O3    3.088     -4.670    -1.577
O4    5.724     -2.986    1.943
C5    1.900     -0.332    0.394
C6    2.897     1.730     1.677
C7    1.774     4.081     1.340
C8    -0.321    4.326     -0.221
C9    -1.354    2.236     -1.472
C10   -3.567    2.614     -3.100
C11   -5.554    1.108     -3.471
Br12  -6.130    -2.029    -1.897
C13   -0.189    -0.112    -1.181
H14   1.308     -3.770    4.729
H15   2.088     -6.716    3.264
H16   -0.588    -4.962    2.178
H17   4.541     1.483     2.861
H18   2.535     5.720     2.289
H19   -1.182    6.162     -0.478
H20   -3.647    4.403     -4.099
H21   -7.081    1.628     -4.714
H22   -0.848    -1.745    -2.212

COP(=O)(OC)OCC(C)C

0.4306 hartree higher:
atom  x (bohr)  y (bohr)  z (bohr)
C1    -3.537    1.124     5.505
O2    -2.089    2.879     3.351
P3    -2.268    2.214     0.934
O4    -4.819    1.428     -0.141
O5    -0.613    4.130     -0.023
C6    -2.330    6.221     -1.230
O7    0.133     0.055     1.044
C8    0.654     -1.569    -1.240
C9    2.617     -3.628    -0.947
C10   2.579     -5.142    -3.288
C11   4.859     -2.090    -0.375
H12   -3.123    -0.326    5.862
H13   -3.767    2.700     6.858
H14   -5.906    1.307     4.698
H15   -3.650    5.730     -2.631
H16   -2.985    7.503     0.472
H17   -0.899    7.662     -2.221
H18   -1.771    -2.357    -1.904
H19   1.058     -0.222    -3.049
H20   1.988     -5.103    0.735
H21   4.295     -7.014    -2.500
H22   2.831     -4.308    -4.994
H23   0.712     -5.945    -3.620
H24   5.691     -0.864    -2.097
H25   4.710     -0.916    1.367
H26   6.243     -3.856    0.411

Relaxed:
atom  x (bohr)  y (bohr)  z (bohr)
C1    -3.836    1.424     5.373
O2    -2.252    2.837     3.689
P3    -2.142    1.996     0.842
O4    -4.563    1.312     -0.285
O5    -0.717    4.260     -0.448
C6    -2.168    6.429     -1.179
O7    -0.074    -0.131    0.868
C8    0.300     -1.582    -1.407
C9    2.369     -3.500    -0.945
C10   2.632     -5.168    -3.277
C11   4.858     -2.208    -0.301
H12   -3.051    -0.454    5.670
H13   -3.860    2.453     7.146
H14   -5.734    1.277     4.600
H15   -3.791    5.849     -2.298
H16   -2.795    7.448     0.492
H17   -0.920    7.615     -2.288
H18   -1.481    -2.490    -1.903
H19   0.841     -0.298    -2.932
H20   1.783     -4.665    0.657
H21   4.082     -6.598    -2.983
H22   3.183     -4.043    -4.913
H23   0.866     -6.128    -3.726
H24   5.486     -1.042    -1.883
H25   4.662     -0.997    1.347
H26   6.323     -3.602    0.081